## Geometry (computed, gas phase, Å, at the energy minimum)

24
C12H8N2O2
H -1.2677 0.3865 1.4643
H 0.5864 0.2429 -2.4035
C 1.9225 -2.0183 1.5254
N 1.0089 -1.0050 1.3773
C -1.1834 0.7357 0.4444
C 2.4055 -2.4007 2.7988
C -0.2157 0.1936 -0.4101
H 1.4409 -1.8792 -1.7278
O -2.8368 3.4800 -2.9740
C 2.2158 -2.5010 0.2638
H 0.6874 -0.4290 2.1334
C -1.0552 1.5924 -2.2027
H 3.1752 -3.0094 4.8448
C -1.9953 2.1124 -1.3245
N -2.9341 3.1274 -1.8074
C 2.8126 -2.7199 3.8900
O -3.7586 3.5603 -1.0148
H -1.0250 1.9441 -3.2217
C 0.7267 -0.8150 0.0510
C 1.4668 -1.7436 -0.6607
C -2.0735 1.6991 -0.0045
C -0.1672 0.6381 -1.7379
H -2.8253 2.1208 0.6435
H 2.8893 -3.3123 0.0527
SMILES: C#Cc1ccc(-c2ccc([N+](=O)[O-])cc2)[nH]1

24
C10H13N
H -1.2714 -0.2600 -1.3146
H -2.2373 0.4736 0.7880
H -1.4031 -0.2595 2.1589
C -0.2353 2.2113 0.0395
H 0.5920 2.0422 2.6229
C 0.3401 -0.2072 0.0583
C -1.4668 0.6368 1.5428
H 2.0942 -2.7361 -1.1516
H 1.8905 1.4444 1.5862
H -1.2638 -3.3780 -4.5463
C 1.4594 -1.0107 0.1306
N -0.4007 -0.6489 -1.0039
C -0.3441 -2.3576 -2.7397
H 0.7181 2.4538 -0.4285
H -1.7883 1.4682 2.1713
C 0.9142 1.2032 2.0058
H 1.0210 0.3291 2.6475
C 0.2209 -1.7160 -1.6125
H -0.5467 3.0575 0.6534
H -0.9761 2.0833 -0.7509
H 2.2452 -0.9247 0.8598
C -0.1103 0.9520 0.9036
C -0.8383 -2.8968 -3.7015
C 1.3867 -1.9601 -0.9191
SMILES: C#Cc1ccc(C(C)(C)C)[nH]1